## Conformers of C=C(C)[C@@H](C)O (calculated, isolated molecules, atoms numbered as in the SMILES, hydrogens last, machine-learned potential, ±0.1 kcal/mol)

conformer	shape	relative energy (kcal/mol)
1	C1-C2-C4-C5 125°; C2-C4-O6-H16 56°	0.00
2	C1-C2-C4-C5 -125°; C2-C4-O6-H16 -66°	1.08
3	C1-C2-C4-C5 110°; C2-C4-O6-H16 -174°	1.31
4	C1-C2-C4-C5 112°; C2-C4-O6-H16 -80°	1.71
5	C1-C2-C4-C5 5°; C2-C4-O6-H16 175°	1.73